# Heats of reaction (calculated, gas phase, 298.15 K, ±0.02 to 0.05 eV)

reaction: type | reaction enthalpy (eV) | ΔG (eV)
CC(=O)NCC([SiH3])CN + chlorine, ClCl = CC(=O)NC(Cl)C([SiH3])CN + hydrogen chloride, Cl: chlorination of a saturated carbon | -1.296 | -1.249
CC(=O)NCC([SiH3])CN + methane, C = CC(=O)NCC[SiH3] + ethylamine, CCN: exchange of groups with methane | 0.237 | 0.082
CC(=O)NCC([SiH3])CN + water, O = acetic acid, CC(=O)O + NCC([SiH3])CN: hydrolysis of the C(=O)-N bond | 0.341 | 0.285
CC(=O)NCC([SiH3])CN + methane, C = CC([SiH3])CN + N-methylacetamide, CNC(C)=O: exchange of groups with methane | 0.328 | 0.162
CC(=O)NCC([SiH3])CN + chlorine, ClCl = CC(=O)NCC([SiH3])(Cl)CN + hydrogen chloride, Cl: chlorination of a saturated carbon | -1.320 | -1.295
CC(=O)OC(CN)Cc1ccc(C)cc1 + nitric acid, O[N+](=O)[O-] = CC(=O)OC(CN)Cc1ccc(C)cc1[N+](=O)[O-] + water, O: nitration of the aromatic ring with nitric acid | -1.223 | -1.135
CC(=O)OC(CN)Cc1ccc(C)cc1 + nitric acid, O[N+](=O)[O-] = CC(=O)OC(CN)Cc1ccc(C)c([N+](=O)[O-])c1 + water, O: nitration of the aromatic ring with nitric acid | -1.274 | -1.162
CC(=O)OC(CN)Cc1ccc(C)cc1 + chlorine, ClCl = Cc1ccc(CC(CN)OC(=O)CCl)cc1 + hydrogen chloride, Cl: chlorination of a saturated carbon | -0.995 | -0.941
CC(=O)OC(CN)Cc1ccc(C)cc1 + methane, C = ethane, CC + Cc1ccc(CC(CN)OC=O)cc1: exchange of groups with methane | 0.486 | 0.470
CC(=O)OC(CN)Cc1ccc(C)cc1 + water, O = acetic acid, CC(=O)O + Cc1ccc(CC(O)CN)cc1: hydrolysis of the C(=O)-O bond | 0.109 | 0.040
CC(=O)OC(CN)Cc1ccc(C)cc1 + chlorine, ClCl = CC(=O)OC(CN)Cc1ccc(C)cc1Cl + hydrogen chloride, Cl: chlorination of the aromatic ring | -1.284 | -1.245
CC(=O)OC(CN)Cc1ccc(C)cc1 + chlorine, ClCl = CC(=O)OC(CN)Cc1ccc(C)c(Cl)c1 + hydrogen chloride, Cl: chlorination of the aromatic ring | -1.318 | -1.251
CC(=O)OC(CN)Cc1ccc(C)cc1 + chlorine, ClCl = CC(=O)OC(CN)Cc1ccc(CCl)cc1 + hydrogen chloride, Cl: chlorination of a saturated carbon | -1.151 | -1.111
CC(=O)OCC(C)CN + chlorine, ClCl = CC(=O)OC(Cl)C(C)CN + hydrogen chloride, Cl: chlorination of a saturated carbon | -1.278 | -1.269
CC(=O)OCC(C)CN + methane, C = CCCOC(C)=O + ethylamine, CCN: exchange of groups with methane | 0.242 | 0.102
CC(=O)OCC(C)CN + water, O = acetic acid, CC(=O)O + CC(CN)CO: hydrolysis of the C(=O)-O bond | 0.127 | 0.063
CC(=O)OCC(C)CN + methane, C = ethane, CC + CC(=O)OCCCN: exchange of groups with methane | 0.238 | 0.164
CC(=O)OCC(C)CN + chlorine, ClCl = CC(CN)COC(=O)CCl + hydrogen chloride, Cl: chlorination of a saturated carbon | -0.946 | -0.933
CC(C)(C)CC(CN)c1ccc([N+](=O)[O-])cc1 + methane, C = isobutane, CC(C)C + CCC(CN)c1ccc([N+](=O)[O-])cc1: exchange of groups with methane | 0.159 | 0.036
CC(C)(C)CC(CN)c1ccc([N+](=O)[O-])cc1 + methane, C = CC(C)(C)CCc1ccc([N+](=O)[O-])cc1 + ethylamine, CCN: exchange of groups with methane | 0.154 | 0.024
CC(C)(C)CC(CN)c1ccc([N+](=O)[O-])cc1 + chlorine, ClCl = CC(C)(C)CC(CN)c1ccc([N+](=O)[O-])cc1Cl + hydrogen chloride, Cl: chlorination of the aromatic ring | -1.186 | -1.147
CC(C)(C)CC(CN)c1ccc([N+](=O)[O-])cc1 + nitric acid, O[N+](=O)[O-] = CC(C)(C)CC(CN)c1ccc([N+](=O)[O-])c([N+](=O)[O-])c1 + water, O: nitration of the aromatic ring with nitric acid | -0.839 | -0.765
CC(C)(C)CC(CN)c1ccc([N+](=O)[O-])cc1 + chlorine, ClCl = CC(C)(C)CC(c1ccc([N+](=O)[O-])cc1)C(N)Cl + hydrogen chloride, Cl: chlorination of a saturated carbon | -1.508 | -1.470
CC(C)(C)CC(CN)c1ccc([N+](=O)[O-])cc1 + chlorine, ClCl = CC(C)(CCl)CC(CN)c1ccc([N+](=O)[O-])cc1 + hydrogen chloride, Cl: chlorination of a saturated carbon | -1.243 | -1.207
CC(C)(C)CC(CN)c1ccc([N+](=O)[O-])cc1 + nitric acid, O[N+](=O)[O-] = CC(C)(C)CC(CN)c1ccc([N+](=O)[O-])cc1[N+](=O)[O-] + water, O: nitration of the aromatic ring with nitric acid | -1.086 | -1.021
CC(C)(C)CC(CN)c1ccc([N+](=O)[O-])cc1 + chlorine, ClCl = CC(C)(C)CC(CN)c1ccc([N+](=O)[O-])c(Cl)c1 + hydrogen chloride, Cl: chlorination of the aromatic ring | -0.975 | -0.948
CC(C)C(C)CN + methane, C = ethane, CC + CC(C)CCN: exchange of groups with methane | 0.121 | 0.077
CC(C)C(C)CN + chlorine, ClCl = CC(C)C(C)(Cl)CN + hydrogen chloride, Cl: chlorination of a saturated carbon | -1.504 | -1.435
CC(C)C(C)CN + chlorine, ClCl = CC(C)C(C)C(N)Cl + hydrogen chloride, Cl: chlorination of a saturated carbon | -1.589 | -1.541
CC(C)C(C)CN + methane, C = isobutane, CC(C)C + CCCN: exchange of groups with methane | 0.093 | 0.023
CC(C)C(CN)CCN + chlorine, ClCl = CC(C)C(CCN)C(N)Cl + hydrogen chloride, Cl: chlorination of a saturated carbon | -1.602 | -1.528
CC(C)C(CN)CCN + chlorine, ClCl = CC(C)C(CN)CC(N)Cl + hydrogen chloride, Cl: chlorination of a saturated carbon | -1.594 | -1.552
CC(C)C(CN)CCN + methane, C = CC(C)C(C)CN + ethylamine, CCN: exchange of groups with methane | 0.075 | -0.017